Conformers of COC(=O)c1ccc(/C(F)=N\c2c[nH]nn2)c(C(C)(C)C)n1 (calculated, gas phase, atoms numbered as in the SMILES, hydrogens last, ±0.4 kJ/mol)

| conformer | shape | relative energy (kJ/mol) |
| --- | --- | --- |
| 1 | C1-O2-C3-O4 0°; O2-C3-C5-C6 -178°; C7-C8-C9-F10 109°; C9-N11-C12-C13 151°; C8-C17-C18-C19 -148° | 0.0 |
| 2 | C1-O2-C3-O4 0°; O2-C3-C5-C6 -180°; C7-C8-C9-F10 106°; C9-N11-C12-C13 154°; C8-C17-C18-C19 100° | 0.1 |
| 3 | C1-O2-C3-O4 0°; O2-C3-C5-C6 180°; C7-C8-C9-F10 -77°; C9-N11-C12-C13 153°; C8-C17-C18-C19 109° | 3.0 |
| 4 | C1-O2-C3-O4 0°; O2-C3-C5-C6 6°; C7-C8-C9-F10 110°; C9-N11-C12-C13 154°; C8-C17-C18-C19 -149° | 5.2 |
| 5 | C1-O2-C3-O4 0°; O2-C3-C5-C6 -2°; C7-C8-C9-F10 -108°; C9-N11-C12-C13 -160°; C8-C17-C18-C19 28° | 5.2 |